Calculated bond strengths (isolated molecules, 298.15 K, ±3 kJ/mol)

C#CCNS(=O)(=O)c1cccc(C(=O)OC)c1

{"bond": "N-S", "radicals_formed": "C#CC[NH] + COC(=O)c1cccc([S](=O)=O)c1", "bond_dissociation_enthalpy_kj_per_mol": 312.8}
{"bond": "C-N", "radicals_formed": "C#C[CH2] + COC(=O)c1cccc(S([NH])(=O)=O)c1", "bond_dissociation_enthalpy_kj_per_mol": 320.4}
{"bond": "C-H", "radicals_formed": "C#C[CH]NS(=O)(=O)c1cccc(C(=O)OC)c1 + [H]", "bond_dissociation_enthalpy_kj_per_mol": 353.1}
{"bond": "C-S", "radicals_formed": "C#CCN[S](=O)=O + COC(=O)c1c[c]ccc1", "bond_dissociation_enthalpy_kj_per_mol": 356.6}
{"bond": "C-O", "radicals_formed": "C#CCNS(=O)(=O)c1cccc(C([O])=O)c1 + [CH3]", "bond_dissociation_enthalpy_kj_per_mol": 371.4}
{"bond": "C-H", "radicals_formed": "C#CCNS(=O)(=O)c1cccc(C(=O)O[CH2])c1 + [H]", "bond_dissociation_enthalpy_kj_per_mol": 422.7}
{"bond": "C-O", "radicals_formed": "C#CCNS(=O)(=O)c1cccc([C]=O)c1 + C[O]", "bond_dissociation_enthalpy_kj_per_mol": 424.5}
{"bond": "N-H", "radicals_formed": "C#CC[N]S(=O)(=O)c1cccc(C(=O)OC)c1 + [H]", "bond_dissociation_enthalpy_kj_per_mol": 430.6}
{"bond": "C-C", "radicals_formed": "C#CCNS(=O)(=O)c1c[c]ccc1 + CO[C]=O", "bond_dissociation_enthalpy_kj_per_mol": 451.3}
{"bond": "C-H", "radicals_formed": "C#CCNS(=O)(=O)c1c[c]cc(C(=O)OC)c1 + [H]", "bond_dissociation_enthalpy_kj_per_mol": 474.9}
{"bond": "C-H", "radicals_formed": "C#CCNS(=O)(=O)c1cc[c]c(C(=O)OC)c1 + [H]", "bond_dissociation_enthalpy_kj_per_mol": 478.7}
{"bond": "C-H", "radicals_formed": "C#CCNS(=O)(=O)c1[c]ccc(C(=O)OC)c1 + [H]", "bond_dissociation_enthalpy_kj_per_mol": 480.5}
{"bond": "C-H", "radicals_formed": "C#CCNS(=O)(=O)c1[c]c(C(=O)OC)ccc1 + [H]", "bond_dissociation_enthalpy_kj_per_mol": 481.3}
{"bond": "C-C", "radicals_formed": "[C]#C + [CH2]NS(=O)(=O)c1cccc(C(=O)OC)c1", "bond_dissociation_enthalpy_kj_per_mol": 495.4}
{"bond": "C-H", "radicals_formed": "[C]#CCNS(=O)(=O)c1cccc(C(=O)OC)c1 + [H]", "bond_dissociation_enthalpy_kj_per_mol": 559.4}

C#CCNS(=O)(=O)c1cccc(C(C)(C)C)c1

{"bond": "N-S", "radicals_formed": "C#CC[NH] + CC(C)(C)c1cccc([S](=O)=O)c1", "bond_dissociation_enthalpy_kj_per_mol": 311.5}
{"bond": "C-C", "radicals_formed": "C#CCNS(=O)(=O)c1cccc([C](C)C)c1 + [CH3]", "bond_dissociation_enthalpy_kj_per_mol": 318.5}
{"bond": "C-N", "radicals_formed": "C#C[CH2] + CC(C)(C)c1cccc(S([NH])(=O)=O)c1", "bond_dissociation_enthalpy_kj_per_mol": 320.1}
{"bond": "C-H", "radicals_formed": "C#C[CH]NS(=O)(=O)c1cccc(C(C)(C)C)c1 + [H]", "bond_dissociation_enthalpy_kj_per_mol": 353.2}
{"bond": "C-S", "radicals_formed": "C#CCN[S](=O)=O + CC(C)(C)c1c[c]ccc1", "bond_dissociation_enthalpy_kj_per_mol": 360.7}
{"bond": "C-C", "radicals_formed": "C#CCNS(=O)(=O)c1c[c]ccc1 + C[C](C)C", "bond_dissociation_enthalpy_kj_per_mol": 417.9}
{"bond": "C-H", "radicals_formed": "C#CCNS(=O)(=O)c1cccc(C([CH2])(C)C)c1 + [H]", "bond_dissociation_enthalpy_kj_per_mol": 427.1}
{"bond": "N-H", "radicals_formed": "C#CC[N]S(=O)(=O)c1cccc(C(C)(C)C)c1 + [H]", "bond_dissociation_enthalpy_kj_per_mol": 430.1}
{"bond": "C-H", "radicals_formed": "C#CCNS(=O)(=O)c1cc[c]c(C(C)(C)C)c1 + [H]", "bond_dissociation_enthalpy_kj_per_mol": 467.1}
{"bond": "C-H", "radicals_formed": "C#CCNS(=O)(=O)c1c[c]cc(C(C)(C)C)c1 + [H]", "bond_dissociation_enthalpy_kj_per_mol": 471.8}
{"bond": "C-H", "radicals_formed": "C#CCNS(=O)(=O)c1[c]c(C(C)(C)C)ccc1 + [H]", "bond_dissociation_enthalpy_kj_per_mol": 473.2}
{"bond": "C-H", "radicals_formed": "C#CCNS(=O)(=O)c1[c]ccc(C(C)(C)C)c1 + [H]", "bond_dissociation_enthalpy_kj_per_mol": 479.5}
{"bond": "C-C", "radicals_formed": "[C]#C + [CH2]NS(=O)(=O)c1cccc(C(C)(C)C)c1", "bond_dissociation_enthalpy_kj_per_mol": 495.7}
{"bond": "C-H", "radicals_formed": "[C]#CCNS(=O)(=O)c1cccc(C(C)(C)C)c1 + [H]", "bond_dissociation_enthalpy_kj_per_mol": 558.3}

C#CCNS(=O)(=O)c1cccc(C(C)=O)c1

{"bond": "N-S", "radicals_formed": "C#CC[NH] + CC(=O)c1cccc([S](=O)=O)c1", "bond_dissociation_enthalpy_kj_per_mol": 313.6}
{"bond": "C-N", "radicals_formed": "C#C[CH2] + CC(=O)c1cccc(S([NH])(=O)=O)c1", "bond_dissociation_enthalpy_kj_per_mol": 321.2}
{"bond": "C-H", "radicals_formed": "C#C[CH]NS(=O)(=O)c1cccc(C(C)=O)c1 + [H]", "bond_dissociation_enthalpy_kj_per_mol": 353.9}
{"bond": "C-S", "radicals_formed": "C#CCN[S](=O)=O + CC(=O)c1c[c]ccc1", "bond_dissociation_enthalpy_kj_per_mol": 357.6}
{"bond": "C-C", "radicals_formed": "C#CCNS(=O)(=O)c1cccc([C]=O)c1 + [CH3]", "bond_dissociation_enthalpy_kj_per_mol": 361.0}
{"bond": "C-H", "radicals_formed": "C#CCNS(=O)(=O)c1cccc(C([CH2])=O)c1 + [H]", "bond_dissociation_enthalpy_kj_per_mol": 404.1}
{"bond": "C-C", "radicals_formed": "C#CCNS(=O)(=O)c1c[c]ccc1 + C[C]=O", "bond_dissociation_enthalpy_kj_per_mol": 411.4}
{"bond": "N-H", "radicals_formed": "C#CC[N]S(=O)(=O)c1cccc(C(C)=O)c1 + [H]", "bond_dissociation_enthalpy_kj_per_mol": 434.6}
{"bond": "C-H", "radicals_formed": "C#CCNS(=O)(=O)c1cc[c]c(C(C)=O)c1 + [H]", "bond_dissociation_enthalpy_kj_per_mol": 473.1}
{"bond": "C-H", "radicals_formed": "C#CCNS(=O)(=O)c1c[c]cc(C(C)=O)c1 + [H]", "bond_dissociation_enthalpy_kj_per_mol": 473.7}
{"bond": "C-H", "radicals_formed": "C#CCNS(=O)(=O)c1[c]c(C(C)=O)ccc1 + [H]", "bond_dissociation_enthalpy_kj_per_mol": 474.5}
{"bond": "C-H", "radicals_formed": "C#CCNS(=O)(=O)c1[c]ccc(C(C)=O)c1 + [H]", "bond_dissociation_enthalpy_kj_per_mol": 478.6}
{"bond": "C-C", "radicals_formed": "[C]#C + [CH2]NS(=O)(=O)c1cccc(C(C)=O)c1", "bond_dissociation_enthalpy_kj_per_mol": 496.0}
{"bond": "C-H", "radicals_formed": "[C]#CCNS(=O)(=O)c1cccc(C(C)=O)c1 + [H]", "bond_dissociation_enthalpy_kj_per_mol": 559.7}